A distorted molecule, calculated forces (eV/Å, ±0.009) and positions (Å). Atoms in the order of the SMILES, hydrogens last

**COC(=O)C/C(=N/CC1CC1)OC**

Energy above the relaxed shape: 1.659 eV

28
forces, positions
C 0.044 0.005 0.006 2.290 -3.254 2.044
O -0.026 0.052 -0.047 1.471 -2.917 0.918
C 0.024 -0.068 0.082 1.488 -1.619 0.587
O 0.020 0.014 -0.015 2.134 -0.787 1.167
C -0.380 0.376 0.129 0.604 -1.370 -0.613
C -4.949 1.876 1.675 0.294 0.087 -0.814
N 8.701 -6.502 -2.422 -1.046 0.624 -0.348
C -1.542 3.096 0.027 -1.082 1.952 -0.626
C -0.406 1.237 -0.090 -2.421 2.343 -0.052
C -0.005 0.022 0.025 -2.910 1.717 1.219
C -0.081 0.044 -0.026 -3.575 1.387 -0.092
O -1.199 -0.208 0.606 1.200 0.899 -1.415
C 0.143 -0.076 -0.049 2.458 0.373 -1.827
H -0.003 -0.017 0.004 2.174 -4.322 2.177
H -0.011 0.011 0.009 1.953 -2.717 2.926
H -0.013 -0.004 -0.002 3.328 -2.999 1.846
H -0.048 -0.032 0.018 -0.337 -1.888 -0.460
H -0.023 0.032 -0.036 1.088 -1.819 -1.481
H 0.020 -0.015 -0.126 -1.055 2.183 -1.695
H 0.111 -0.041 0.058 -0.289 2.544 -0.159
H -0.178 0.071 0.077 -2.663 3.388 -0.191
H -0.017 0.030 -0.005 -3.443 2.338 1.922
H -0.046 0.020 0.012 -2.288 0.947 1.649
H -0.040 0.029 0.031 -3.380 0.407 -0.499
H 0.005 0.032 0.006 -4.560 1.787 -0.280
H -0.022 0.003 0.029 2.995 -0.060 -0.988
H -0.043 0.007 0.013 3.014 1.222 -2.210
H -0.034 0.008 0.012 2.336 -0.358 -2.625